# Computed bonds broken and formed (gas phase, 298.15 K, bond dissociation enthalpies in kJ/mol, ±2 kJ/mol)

C[Si](C)(C)C(=O)CCC(=O)[Si](C)(C)C + hydrogen ([H][H]) -> 2 CC(=O)[Si](C)(C)C; broken C-C in C[Si](C)(C)C(=O)CCC(=O)[Si](C)(C)C 327, H-H in hydrogen ([H][H]) 435; formed C-H in CC(=O)[Si](C)(C)C 395, C-H in CC(=O)[Si](C)(C)C 395; ΔH 762 - 790 = -28 kJ/mol